**Computed conformers (isolated molecules, atoms numbered as in the SMILES, hydrogens last, from a machine-learned potential, ±0.4 kJ/mol)**

COc1ccc(/C=N\OC(C)=O)cc1:

conformer: shape, ΔE (kJ/mol)
- 1: C1-O2-C3-C4 180°; C5-C6-C7-N8 -178°; C7-N8-O9-C10 177°; N8-O9-C10-C11 -1°, 0.0
- 2: C1-O2-C3-C4 180°; C5-C6-C7-N8 0°; C7-N8-O9-C10 -179°; N8-O9-C10-C11 1°, 0.8
- 3: C1-O2-C3-C4 -179°; C5-C6-C7-N8 -4°; C7-N8-O9-C10 -175°; N8-O9-C10-C11 -175°, 6.4

CCc1cc(OC(C)=O)n[nH]1:

- 1: C1-C2-C3-C4 -90°; C4-C5-O6-C7 1°; C5-O6-C7-C8 180°, 0.0
- 2: C1-C2-C3-C4 -102°; C4-C5-O6-C7 -31°; C5-O6-C7-C8 179°, 0.3
- 3: C1-C2-C3-C4 -95°; C4-C5-O6-C7 -116°; C5-O6-C7-C8 7°, 12.8
- 4: C1-C2-C3-C4 -86°; C4-C5-O6-C7 113°; C5-O6-C7-C8 -4°, 12.8

COC(=O)C[C@H](Cl)c1nnsn1:

- 1: C1-O2-C3-O4 0°; O2-C3-C5-C6 -172°; C3-C5-C6-Cl7 -176°; C5-C6-C8-N9 -156°, 0.0
- 2: C1-O2-C3-O4 0°; O2-C3-C5-C6 152°; C3-C5-C6-Cl7 -69°; C5-C6-C8-N9 40°, 4.1
- 3: C1-O2-C3-O4 1°; O2-C3-C5-C6 17°; C3-C5-C6-Cl7 -178°; C5-C6-C8-N9 -154°, 4.8
- 4: C1-O2-C3-O4 -2°; O2-C3-C5-C6 -46°; C3-C5-C6-Cl7 -60°; C5-C6-C8-N9 -149°, 6.6
- 5: C1-O2-C3-O4 1°; O2-C3-C5-C6 69°; C3-C5-C6-Cl7 -176°; C5-C6-C8-N9 57°, 9.5

C#C[C@H]1CC[C@@](COc2cc(O)ncc2S)(B(O)O)CSC1:

- 1: C5-C6-C7-O8 167°; C6-C7-O8-C9 -177°; C7-O8-C9-C10 -5°; C10-C11-O12-H32 -179°; C14-C15-S16-H34 -148°, 0.0
- 2: C5-C6-C7-O8 179°; C6-C7-O8-C9 -178°; C7-O8-C9-C10 -5°; C10-C11-O12-H32 -180°; C14-C15-S16-H34 -116°, 1.9
- 3: C5-C6-C7-O8 -63°; C6-C7-O8-C9 177°; C7-O8-C9-C10 4°; C10-C11-O12-H32 180°; C14-C15-S16-H34 164°, 10.2
- 4: C5-C6-C7-O8 168°; C6-C7-O8-C9 -179°; C7-O8-C9-C10 -4°; C10-C11-O12-H32 -180°; C14-C15-S16-H34 -165°, 21.4
- 5: C5-C6-C7-O8 64°; C6-C7-O8-C9 178°; C7-O8-C9-C10 -83°; C10-C11-O12-H32 0°; C14-C15-S16-H34 -163°, 42.2

CC(C)n1nnnc1C(=O)Nc1ccc2ccccc2n1:

- 1: C1-C2-N4-N5 -71°; N7-C8-C9-O10 178°; C8-C9-N11-C12 179°; C9-N11-C12-C13 2°, 0.0
- 2: C1-C2-N4-N5 118°; N7-C8-C9-O10 178°; C8-C9-N11-C12 -180°; C9-N11-C12-C13 0°, 4.2
- 3: C1-C2-N4-N5 -34°; N7-C8-C9-O10 -175°; C8-C9-N11-C12 -179°; C9-N11-C12-C13 178°; hydrogen bond N11-H···N7 2.19 Å, 23.2
- 4: C1-C2-N4-N5 -117°; N7-C8-C9-O10 -179°; C8-C9-N11-C12 180°; C9-N11-C12-C13 -174°; hydrogen bond N11-H···N7 2.14 Å, 26.8

C=C[C@]1(Cl)C[C@H]2[C@H](Cl)CCN[C@H]2C[C@]1(C)NC:

- 1: C1-C2-C3-Cl4 27°; C13-C14-N16-C17 68°; C2 on C3 axial; Cl4 on C3 equatorial; C7 on C6 equatorial; N11 on C12 axial; C15 on C14 axial; N16 on C14 equatorial; C5 on C6 axial; Cl8 on C7 axial; C13 on C12 equatorial, 0.0
- 2: C1-C2-C3-Cl4 7°; C13-C14-N16-C17 -175°; C2 on C3 axial; Cl4 on C3 equatorial; C7 on C6 equatorial; N11 on C12 axial; C15 on C14 axial; N16 on C14 equatorial; C5 on C6 axial; Cl8 on C7 axial; C13 on C12 equatorial, 4.6
- 3: C1-C2-C3-Cl4 -118°; C13-C14-N16-C17 69°; C2 on C3 axial; Cl4 on C3 equatorial; C7 on C6 equatorial; N11 on C12 axial; C15 on C14 axial; N16 on C14 equatorial; C5 on C6 axial; Cl8 on C7 axial; C13 on C12 equatorial, 7.4
- 4: C1-C2-C3-Cl4 2°; C13-C14-N16-C17 -28°; C2 on C3 axial; Cl4 on C3 equatorial; C7 on C6 equatorial; N11 on C12 axial; C15 on C14 axial; N16 on C14 equatorial; C5 on C6 axial; Cl8 on C7 axial; C13 on C12 equatorial, 15.4
- 5: C1-C2-C3-Cl4 128°; C13-C14-N16-C17 65°, 19.9